# Isomers (calculated, isolated molecules, 298.15 K)

## C11H21N3O3 (±1.1 kJ/mol)

isomer,enthalpy above the lowest of these (kJ/mol)
C[C@]12CCC[C@@]1(COC(=O)O)CNC[C@H]2NN,0
C[C@]12CCC[C@@]1(COC(=O)O)CNC[C@@H]2NN,2
C[C@]12CCC[C@]1(COC(=O)O)CNC[C@H]2NN,20
C[C@]12CCC[C@]1(COC(=O)O)CNC[C@@H]2NN,22

## C8H15NO (±0.8 kJ/mol)

isomer,enthalpy above the lowest of these (kJ/mol)
NC[C@H]1CCC[C@@H](C=O)C1,0
NC[C@H]1CCC[C@H](C=O)C1,2

## C13H12N2O (±3 kJ/mol)

isomer,enthalpy above the lowest of these (kJ/mol)
N#Cc1ccc(/C=C/[C@H]2C[C@@H]2C(N)=O)cc1,0
N#Cc1ccc(/C=C(/C(N)=O)C2CC2)cc1,16
N#Cc1ccc(/C(=C/C(N)=O)C2CC2)cc1,21
c1ccc(O[C@H]2N[C@@H]2c2ccncc2)cc1,78
c1ccc(O[C@H]2CN2c2ccncc2)cc1,98
c1ccc(O[N@]2C[C@H]2c2ccncc2)cc1,210

## C13H17ClF2N2OS (±1.3 kJ/mol)

isomer,enthalpy above the lowest of these (kJ/mol)
O=C(C/C=N/[C@H]1S[C@@H]2CCNC[C@@H]21)C(F)(F)[C@@H]1C[C@H]1Cl,0
O=C(C/C=N/[C@H]1S[C@H]2CCNC[C@H]12)C(F)(F)[C@H]1C[C@@H]1Cl,29
O=C(C/C=N/[C@H]1S[C@H]2CCNC[C@H]12)C(F)(F)[C@@H]1C[C@@H]1Cl,34
O=C(C/C=N/[C@H]1S[C@@H]2CCNC[C@H]21)C(F)(F)[C@H]1C[C@H]1Cl,44

## C7H10OS (±1.7 kJ/mol)

isomer,enthalpy above the lowest of these (kJ/mol)
C=C/C=C(\C)C(=O)SC,0
CS[C@@H]1C=C[C@@H](O)C=C1,27
CC(=O)C/C=C/C=C\S,28
C=CCCC(=O)/C=C\S,36
C=C(C)C(=C=O)CSC,60
C=CS[C@H](C=C)C(C)=O,63
CS/C=C/C=C\C=C/O,74
S[C@H]1CCC=C1[C@H]1CO1,92
CC#CCC(=O)CSC,98
C=CCOC(=S)CC=C,98
CSC#CCCC(C)=O,99
C#C[C@H](O)[C@@H]1CCCS1,102

## C4H9NO2S (±0.8 kJ/mol)

isomer,enthalpy above the lowest of these (kJ/mol)
CO/C(CSC)=N/O,0
CO/C(CSC)=N\O,14

## C12H14N4O4S (±4 kJ/mol)

isomer,enthalpy above the lowest of these (kJ/mol)
CCNS(=O)(=O)c1ncc(NC(=O)Nc2ccccc2)o1,0
O=C(CS(=O)(=O)Nc1cn[nH]c1)N[C@H]1CCc2ccoc21,83
COC(=O)c1snnc1Oc1ccc(O)c(N(C)C)c1N,108
Cc1c(NO)c(O[C@](C)(C#N)S(C)(=O)=O)cc2nc[nH]c12,178
O=S(=O)(Nc1cc(Oc2cnccn2)no1)C1CCCC1,180
C#CCNS(=O)(=O)c1nc(NC(C)=O)cc(C)c1/C=N/O,261

## C13H13F3O (±1.1 kJ/mol)

isomer,enthalpy above the lowest of these (kJ/mol)
CC/C=C/C(=O)Cc1ccc(C(F)(F)F)cc1,0
CC/C=C\C(=O)Cc1ccc(C(F)(F)F)cc1,9